## Calculated reaction energies (isolated molecules, 298.15 K, ±3 kJ/mol)

reaction,type,reaction enthalpy (kJ/mol),ΔG (kJ/mol)
CC(Br)CC(=NO)[Si](C)(C)C → C=CCC(=NO)[Si](C)(C)C + Br,reverse of the addition of hydrogen bromide to the C=C bond,83,35
C=CC + CC(=NO)[Si](C)(C)C → C=CCC(=NO)[Si](C)(C)C + C,reverse of the exchange of groups with methane,-9,2